Snake cut from silicon, H42Si26, heated, 1.5 ps at each temperature, calculated

| temperature (K) | bonds left from before heating | pieces | outcome |
| --- | --- | --- | --- |
| 300 | 100% | 1 | holds its shape |
| 700 | 100% | 1 | holds its shape |
| 1100 | 100% | 1 | holds its shape |
| 1600 | 100% | 1 | holds its shape |
| 2200 | 100% | 1 | holds its shape |

* * *

Starfish cut from gallium nitride, Ga12N12

Root-mean-square spreads of the atoms along three axes (Å): as cut 3.7 × 2.8 × 0.8, relaxed 4.5 × 2.0 × 0.6

Energy released: 18.7 eV, ±2%

As cut (Å):
Ga -6.76 -2.26 -0.00
N -5.62 -1.11 1.07
Ga -4.54 0.02 0.00
N -3.39 -1.13 -1.14
Ga -2.26 -6.77 -0.04
Ga -2.25 -2.24 0.04
Ga -2.24 2.27 -0.02
Ga -2.27 6.77 0.03
N -1.10 -5.63 1.09
N -1.16 -3.38 -1.15
N -1.09 -1.12 1.10
N -1.13 1.13 -1.13
N -1.18 3.37 1.13
N -1.09 5.63 -1.14
Ga 0.02 -4.49 0.01
Ga 0.02 0.03 -0.01
Ga 0.01 4.49 0.01
N 1.11 -1.14 -1.13
N 1.11 1.13 1.16
Ga 2.30 -2.26 0.01
Ga 2.25 2.25 0.02
N 3.38 -3.36 -1.13
Ga 4.48 -4.51 0.04
N 5.62 -5.63 -1.08

Relaxed (Å):
Ga -6.22 -1.71 -0.75
N -5.55 0.01 -0.77
Ga -3.95 0.59 -0.53
N -2.01 -0.14 -0.03
Ga 0.60 -8.52 -0.09
Ga -0.90 -1.77 0.47
Ga -2.24 2.50 -0.36
Ga -1.95 8.52 0.40
N 0.04 -6.73 0.10
N -0.80 -3.55 0.01
N -0.03 -0.79 1.92
N -1.18 0.78 0.05
N -0.84 3.76 -0.15
N -1.11 7.21 -0.62
Ga -0.88 -5.26 0.33
Ga 1.14 0.13 0.56
Ga -0.98 5.55 -0.34
N 0.79 -1.37 -0.47
N 1.97 1.75 0.59
Ga 1.14 -3.21 -0.56
Ga 0.67 2.84 0.25
N 2.33 -4.46 -0.95
Ga 1.82 -6.13 -0.64
N 2.40 -7.96 -0.66